A distorted molecule: calculated forces (kcal/mol/Å, ±0.2) and positions (Å); atoms in the order of the SMILES, hydrogens last

**CSC[C@@H](CN)P(C)C**

Energy above the relaxed shape: 6.5 kcal/mol

C1: force (-49.4, 38.7, 13.6); at (2.402, -1.272, -2.717)
S2: force (29.2, -10.9, 1.8); at (2.189, -1.144, -0.917)
C3: force (-34.2, 42.8, -13.5); at (0.619, -0.373, -0.870)
C4: force (18.8, 16.3, -9.9); at (0.062, -0.137, 0.543)
C5: force (-4.2, -31.0, 29.5); at (1.111, 0.583, 1.426)
N6: force (28.6, 6.9, -26.0); at (1.663, 1.814, 0.980)
P7: force (2.2, -2.8, 3.7); at (-1.493, 0.888, 0.512)
C8: force (-17.5, 16.1, 2.5); at (-2.567, -0.209, -0.507)
C9: force (-24.8, -11.3, -35.0); at (-2.145, 0.458, 2.205)
H10: force (3.4, -20.5, 6.5); at (2.345, -0.253, -3.173)
H11: force (-0.5, -0.6, -6.8); at (1.593, -1.894, -3.083)
H12: force (40.3, -17.4, -8.7); at (3.315, -1.728, -2.894)
H13: force (2.6, -21.0, 9.0); at (0.661, 0.637, -1.381)
H14: force (-2.9, -4.4, -1.5); at (-0.087, -0.957, -1.452)
H15: force (-4.0, -16.1, 8.5); at (-0.161, -1.084, 0.993)
H16: force (-13.3, 11.6, -7.6); at (1.954, -0.121, 1.643)
H17: force (0.0, -0.1, -2.8); at (0.657, 0.748, 2.411)
H18: force (-12.0, 4.3, 0.7); at (0.978, 2.479, 0.674)
H19: force (-4.1, 4.0, 10.6); at (2.255, 1.632, 0.162)
H20: force (-0.7, -0.4, 3.1); at (-2.316, -0.117, -1.565)
H21: force (1.4, -10.5, 1.7); at (-2.496, -1.238, -0.195)
H22: force (16.1, -4.4, -3.5); at (-3.624, 0.119, -0.374)
H23: force (2.0, 7.2, 5.1); at (-2.188, -0.635, 2.310)
H24: force (8.0, -4.0, 1.2); at (-3.173, 0.855, 2.250)
H25: force (15.0, 7.4, 17.7); at (-1.583, 0.925, 2.969)

Bond to hydrogen, length, relaxed length, force on H away from its neighbour:
C1–H10 1.118 1.089 -21.5
C1–H11 1.084 1.088 3.0
C1–H12 1.036 1.088 44.7
C3–H13 1.133 1.094 -22.7
C3–H14 1.085 1.090 5.1
C4–H15 1.072 1.096 18.6
C5–H16 1.120 1.090 -18.8
C5–H17 1.097 1.091 -2.5
N6–H18 1.003 1.013 10.8
N6–H19 1.026 1.012 -11.5
C8–H20 1.091 1.089 -3.2
C8–H21 1.078 1.092 10.6
C8–H22 1.115 1.090 -17.0
C9–H23 1.099 1.091 -6.8
C9–H24 1.103 1.089 -8.8
C9–H25 1.057 1.089 24.0